Distorted molecules: calculated positions (bohr) and forces (hartree/bohr, ±0.00018); atoms in the order of the SMILES, hydrogens last

COCCC(=O)CCC(C)=O

Energy above the relaxed shape: 0.0837 hartree

{"atoms": ["C", "O", "C", "C", "C", "O", "C", "C", "C", "C", "O", "H", "H", "H", "H", "H", "H", "H", "H", "H", "H", "H", "H", "H", "H"],
 "positions": [[-4.651, 3.578, -0.897], [-1.922, 3.681, -1.388], [-1.286, 2.153, -3.475], [1.408, 1.956, -3.575], [2.436, -0.14, -1.771], [3.114, -2.006, -2.246], [2.664, 0.836, 1.028], [2.618, -1.465, 2.826], [0.112, -2.772, 2.433], [0.105, -5.357, 3.822], [-1.777, -1.911, 1.508], [-5.073, 1.533, -0.349], [-5.724, 4.121, -2.59], [-4.779, 4.776, 0.697], [-2.1, 0.325, -3.434], [-2.063, 3.115, -5.371], [2.061, 1.11, -5.602], [2.484, 3.782, -3.395], [4.388, 1.83, 1.17], [1.021, 2.322, 1.179], [4.195, -2.635, 2.37], [2.876, -0.911, 4.704], [-1.841, -6.088, 3.971], [0.885, -5.35, 5.588], [1.098, -6.792, 2.733]],
 "forces": [[0.0358, -0.043, -0.0078], [-0.0304, -0.0059, -0.0056], [-0.046, 0.0544, -0.0406], [0.0886, -0.0364, -0.0606], [-0.0764, 0.2939, 0.1034], [0.0872, -0.2731, -0.0897], [-0.0518, 0.0105, -0.0082], [-0.0191, 0.0376, -0.0562], [0.0103, -0.0395, 0.0517], [-0.0443, -0.0075, -0.0591], [0.0041, 0.0065, -0.0116], [-0.0007, 0.0281, -0.0068], [0.002, 0.0029, 0.008], [-0.0158, 0.0134, 0.012], [-0.0149, -0.0204, 0.007], [0.0134, -0.0175, 0.037], [-0.0189, 0.0218, 0.042], [-0.0147, -0.0175, 0.0051], [0.0221, 0.0137, 0.0004], [0.0315, -0.0327, 0.01], [0.0068, -0.0156, -0.0051], [-0.0037, 0.0074, 0.033], [0.0057, 0.0068, -0.0005], [0.024, 0.009, 0.0464], [0.0053, 0.0031, -0.0043]]}

CC(=O)/C(C)=C/Cl

Energy above the relaxed shape: 0.0279 hartree

{"atoms": ["C", "C", "O", "C", "C", "C", "Cl", "H", "H", "H", "H", "H", "H", "H"],
 "positions": [[3.705, -1.077, 0.552], [1.687, 0.949, -0.042], [2.504, 2.908, -0.498], [-1.02, 0.172, -0.18], [-2.848, 2.44, -0.594], [-1.65, -2.124, 0.44], [-4.607, -3.294, 0.445], [3.466, -1.844, 2.479], [3.619, -2.582, -0.917], [5.521, -0.148, 0.516], [-2.624, 3.863, 0.636], [-2.415, 3.256, -2.477], [-4.726, 1.768, -0.658], [-0.434, -3.74, 0.779]],
 "forces": [[-0.0155, -0.0144, 0.0043], [0.002, -0.1256, 0.0189], [0.0162, 0.1217, -0.026], [-0.0016, 0.0767, 0.0074], [0.0229, -0.0662, -0.0692], [0.0028, -0.0456, -0.0003], [-0.029, -0.0023, 0.0011], [-0.0017, -0.0033, -0.0114], [0.0024, 0.0068, 0.0148], [0.0026, 0.002, -0.0041], [0.0112, 0.0467, 0.0519], [-0.002, -0.0053, 0.0094], [-0.0211, -0.0047, 0.0025], [0.0109, 0.0135, 0.0007]]}

COC(=O)C[C@](O)(OC)C1CC1

Energy above the relaxed shape: 0.0214 hartree

{"atoms": ["C", "O", "C", "O", "C", "C", "O", "O", "C", "C", "C", "C", "H", "H", "H", "H", "H", "H", "H", "H", "H", "H", "H", "H", "H", "H"],
 "positions": [[5.961, -2.381, 4.848], [4.369, -0.458, 3.903], [2.093, -1.231, 2.967], [1.489, -3.445, 2.951], [0.52, 0.944, 2.023], [-0.672, 0.241, -0.627], [-2.278, -1.85, -0.264], [1.448, -0.314, -2.234], [0.752, -0.971, -4.634], [-2.258, 2.424, -1.524], [-4.588, 1.948, -3.123], [-4.799, 2.909, -0.419], [7.544, -1.429, 5.573], [4.842, -3.336, 6.435], [6.364, -3.812, 3.488], [1.73, 2.613, 1.719], [-0.914, 1.345, 3.267], [-1.328, -3.062, 0.728], [2.459, -1.708, -5.547], [-0.045, 0.59, -5.812], [-0.715, -2.581, -4.648], [-1.167, 3.997, -2.123], [-4.87, 3.195, -4.611], [-5.115, -0.139, -3.429], [-5.525, 1.556, 0.881], [-5.382, 4.815, -0.152]],
 "forces": [[-0.0476, -0.0221, 0.0358], [-0.0228, 0.0086, -0.0203], [0.0212, -0.0022, 0.0099], [-0.0012, 0.0098, -0.001], [0.0424, -0.0078, -0.058], [0.0047, -0.0042, 0.0332], [0.0064, 0.0032, -0.0095], [-0.0151, 0.0162, 0.0369], [-0.0241, -0.0326, -0.0426], [-0.0035, -0.017, -0.0121], [0.002, -0.0536, 0.0299], [-0.0007, -0.0059, -0.018], [0.0216, 0.0072, 0.0067], [0.0219, 0.0094, -0.0184], [0.0058, -0.0055, -0.0126], [-0.0047, -0.0076, 0.006], [-0.0348, 0.0089, 0.0295], [-0.0001, 0.0002, -0.0001], [-0.0048, 0.0035, -0.0004], [0.0071, -0.0074, 0.0116], [0.0204, 0.0236, 0.0013], [0.0083, 0.0128, -0.0001], [-0.0076, 0.0183, -0.0233], [0.0088, 0.0398, 0.0044], [-0.0015, -0.0057, 0.0087], [-0.002, 0.0102, 0.0025]]}

CS(=O)(=O)CC#C[C@H]1CO1

Energy above the relaxed shape: 0.0484 hartree

{"atoms": ["C", "S", "O", "O", "C", "C", "C", "C", "C", "O", "H", "H", "H", "H", "H", "H", "H", "H"],
 "positions": [[3.187, 3.275, 0.455], [3.546, 1.118, -2.193], [5.137, 2.588, -4.077], [4.185, -1.341, -1.44], [0.372, 0.887, -3.539], [-1.256, -0.121, -1.722], [-2.498, -0.912, -0.169], [-4.108, -2.169, 1.774], [-2.998, -3.65, 3.664], [-3.803, -1.232, 4.274], [1.898, 2.007, 1.771], [5.148, 3.267, 1.195], [2.548, 4.91, -0.181], [-0.099, 2.899, -4.1], [0.69, -0.297, -5.179], [-6.085, -2.53, 1.28], [-4.139, -5.12, 4.566], [-0.971, -4.064, 3.721]],
 "forces": [[0.0214, -0.1392, 0.0436], [0.0228, 0.0934, -0.0667], [-0.0415, -0.0449, 0.0471], [0.016, -0.0333, 0.0172], [0.0325, 0.0465, -0.0177], [0.0743, 0.051, -0.1041], [-0.1219, -0.0835, 0.1432], [-0.0113, 0.0383, -0.0513], [0.0238, -0.0582, 0.0402], [-0.0013, 0.0238, 0.0075], [0.0227, 0.0395, -0.0204], [-0.0142, 0.0069, -0.0013], [-0.0308, 0.0735, -0.023], [0.0027, -0.0251, 0.0021], [-0.0025, -0.0004, -0.0044], [0.0095, 0.0031, -0.0031], [0.0038, 0.0014, -0.0057], [-0.006, 0.0071, -0.0031]]}

C(/C=C\C1CC1)=C/c1cccs1

Energy above the relaxed shape: 0.1336 hartree

{"atoms": ["C", "C", "C", "C", "C", "C", "C", "C", "C", "C", "C", "S", "H", "H", "H", "H", "H", "H", "H", "H", "H", "H", "H", "H"],
 "positions": [[0.215, -1.645, -1.195], [0.828, 0.272, 0.197], [2.345, 0.066, 2.357], [3.196, -2.258, 3.754], [3.259, -2.233, 6.604], [5.624, -2.326, 5.001], [-1.527, -1.441, -3.274], [-2.829, 0.608, -4.06], [-3.928, 2.621, -2.841], [-5.146, 4.253, -4.403], [-5.243, 3.552, -6.689], [-3.523, 1.003, -7.375], [0.828, -3.485, -0.875], [0.302, 2.174, -0.352], [2.798, 1.937, 3.425], [2.56, -4.034, 2.697], [2.813, -4.031, 7.411], [2.393, -0.732, 7.285], [6.477, -0.33, 5.101], [6.594, -3.73, 4.892], [-1.657, -3.268, -4.555], [-3.81, 2.595, -0.619], [-6.26, 5.848, -3.727], [-6.121, 4.662, -8.53]],
 "forces": [[-0.0926, -0.063, -0.1229], [0.0652, 0.0872, 0.1082], [-0.0071, 0.0351, 0.0183], [-0.0467, -0.0214, -0.065], [0.0266, -0.0904, -0.0477], [-0.0875, 0.2329, 0.0354], [0.0699, -0.1047, 0.0247], [-0.0357, 0.0531, -0.0492], [0.0381, -0.0423, 0.0879], [-0.0463, 0.076, 0.0943], [-0.0294, 0.0227, -0.1806], [0.0136, -0.0296, 0.0182], [0.015, -0.0268, 0.007], [0.0001, -0.0017, 0.0002], [-0.0062, -0.0333, -0.0213], [0.0114, 0.0233, 0.0231], [-0.0082, -0.0037, 0.0075], [-0.022, 0.0721, 0.0404], [0.0017, -0.04, -0.0092], [0.1171, -0.1623, -0.005], [0.0014, 0.0397, 0.0289], [-0.0073, 0.0091, -0.0502], [0.0072, -0.0023, 0.0], [0.0217, -0.0298, 0.0571]]}

C[Si](C)(C)/C=C\C=C\CC(=O)O

Energy above the relaxed shape: 0.0197 hartree

{"atoms": ["C", "Si", "C", "C", "C", "C", "C", "C", "C", "C", "O", "O", "H", "H", "H", "H", "H", "H", "H", "H", "H", "H", "H", "H", "H", "H", "H", "H"],
 "positions": [[1.545, 4.058, -2.813], [-0.449, 1.401, -4.025], [-1.776, 2.291, -7.171], [1.525, -1.507, -4.381], [-3.198, 0.816, -1.88], [-3.157, 0.162, 0.581], [-0.891, -0.251, 2.077], [-0.95, -0.851, 4.536], [1.363, -1.253, 6.095], [1.274, -3.672, 7.593], [-0.566, -4.952, 7.955], [3.562, -4.238, 8.567], [2.373, 3.632, -0.976], [0.427, 5.779, -2.61], [3.088, 4.454, -4.124], [-2.911, 0.758, -7.955], [-2.981, 3.957, -7.026], [-0.275, 2.715, -8.517], [2.299, -2.146, -2.581], [0.407, -3.053, -5.16], [3.106, -1.158, -5.66], [-5.068, 1.04, -2.704], [-5.278, -0.147, 1.798], [0.924, -0.066, 1.142], [-2.753, -1.068, 5.482], [1.591, 0.263, 7.487], [3.071, -1.245, 4.946], [3.343, -5.774, 9.529]],
 "forces": [[-0.0001, 0.0, -0.0004], [0.0009, 0.0004, 0.0002], [-0.0004, -0.0006, 0.0], [0.0001, -0.0003, 0.0001], [-0.0049, -0.0011, 0.0038], [-0.0593, -0.0078, 0.0311], [-0.0045, -0.001, 0.004], [0.0001, 0.0001, -0.0002], [0.0007, 0.0003, 0.0004], [-0.0002, -0.0001, 0.0001], [0.0002, 0.0, -0.0001], [0.0, -0.0004, 0.0001], [0.0, 0.0, 0.0001], [0.0001, -0.0002, 0.0], [-0.0001, 0.0, 0.0001], [0.0001, 0.0002, 0.0001], [-0.0002, 0.0003, 0.0001], [0.0003, -0.0001, 0.0], [0.0, 0.0001, -0.0001], [0.0001, 0.0, 0.0001], [-0.0002, 0.0, 0.0001], [0.0007, 0.0001, -0.0003], [0.0673, 0.0095, -0.0376], [-0.0005, 0.0003, -0.0008], [0.0002, 0.0, -0.0004], [-0.0001, -0.0003, -0.0004], [-0.0001, 0.0, 0.0001], [-0.0001, 0.0004, -0.0001]]}

C#CC[C@H](F)N=O

Energy above the relaxed shape: 0.0613 hartree

{"atoms": ["C", "C", "C", "C", "F", "N", "O", "H", "H", "H", "H"],
 "positions": [[-3.171, -1.719, -3.635], [-1.617, -0.777, -2.358], [0.599, 0.356, -1.116], [0.611, -0.111, 1.548], [-1.364, 1.086, 2.547], [2.728, 0.956, 2.975], [2.628, 2.466, 4.39], [-4.602, -2.915, -4.466], [2.652, -0.527, -1.843], [0.845, 2.434, -1.245], [0.63, -2.14, 2.141]],
 "forces": [[-0.0568, -0.0436, -0.0327], [0.0663, 0.0384, 0.0293], [0.0707, -0.007, -0.0506], [-0.0234, -0.0108, 0.0721], [-0.0564, 0.0075, 0.0134], [0.1112, -0.177, -0.1631], [-0.051, 0.1559, 0.1395], [0.008, 0.0126, 0.0017], [-0.0571, 0.0209, 0.0098], [-0.01, -0.0106, -0.0127], [-0.0015, 0.0137, -0.0068]]}

COCC(=O)/N=C/c1ccc(N)cc1

Energy above the relaxed shape: 0.3215 hartree

{"atoms": ["C", "O", "C", "C", "O", "N", "C", "C", "C", "C", "C", "N", "C", "C", "H", "H", "H", "H", "H", "H", "H", "H", "H", "H", "H", "H"],
 "positions": [[0.908, -7.987, 6.148], [-0.873, -7.96, 3.913], [0.049, -6.216, 2.331], [-0.526, -3.369, 2.989], [-1.777, -2.673, 4.609], [0.064, -1.826, 1.074], [-0.97, -0.113, 0.784], [-0.516, 2.003, -1.188], [-2.471, 4.098, -1.501], [-1.894, 6.199, -3.003], [0.509, 6.44, -4.483], [0.967, 8.054, -6.146], [2.115, 4.105, -4.043], [1.597, 2.263, -2.364], [-0.462, -9.428, 7.269], [2.491, -8.235, 6.078], [0.057, -6.16, 7.465], [-0.495, -6.376, 0.041], [2.366, -6.031, 1.998], [-3.079, 0.189, 1.451], [-4.319, 4.036, -0.435], [-3.276, 7.856, -3.272], [2.815, 8.505, -6.6], [0.029, 9.724, -5.835], [3.923, 4.176, -5.317], [3.101, 0.666, -2.301]],
 "forces": [[-0.4675, 0.0615, 0.093], [0.0508, -0.0097, 0.0199], [0.0586, 0.0651, -0.0888], [0.0113, -0.1071, -0.0695], [-0.0579, 0.0281, 0.1156], [0.2933, -0.3468, 0.0397], [-0.3038, 0.4264, -0.1288], [-0.1261, 0.0238, 0.0752], [0.0314, -0.0237, 0.0098], [0.0099, 0.0273, -0.0256], [-0.0371, -0.1957, 0.1397], [0.0336, 0.1298, -0.0803], [0.0223, 0.1044, -0.0727], [0.1109, -0.0508, -0.045], [0.0548, 0.018, -0.0173], [0.3189, -0.0514, -0.0328], [0.0436, -0.0407, -0.0419], [0.0025, -0.0021, 0.063], [-0.0497, -0.0173, 0.0145], [0.0318, -0.0021, 0.008], [0.0254, -0.001, -0.0141], [0.0179, -0.03, 0.0082], [-0.0175, -0.0141, 0.004], [0.0025, -0.0101, -0.0102], [-0.032, -0.0091, 0.0304], [-0.0279, 0.0272, 0.006]]}